Geometry, calculated (isolated molecules, Å, at the energy minimum):

C#CC[C@@H](NC(C)(C)C)C(=O)O, C9H15NO2

27
C#CC[C@@H](NC(C)(C)C)C(=O)O C9H15NO2
C 3.2552 0.4692 1.6545
C 2.7262 0.6357 0.5841
C 2.0076 0.8192 -0.6747
C 0.5200 1.1135 -0.4310
N -0.1430 0.1968 0.4893
C -0.9929 -0.8684 -0.0801
C -1.4066 -1.7458 1.0939
C -0.2546 -1.7164 -1.1161
C -2.2324 -0.2383 -0.7041
C 0.3570 2.5628 0.0570
O 0.9154 3.4876 -0.4686
O -0.4788 2.6934 1.0834
H 3.7484 0.3454 2.5866
H 2.4339 1.6545 -1.2285
H 2.1085 -0.0805 -1.2809
H 0.0154 1.0856 -1.3974
H 0.5536 -0.2171 1.1007
H -1.9401 -1.1573 1.8392
H -0.5315 -2.1934 1.5685
H -2.0555 -2.5524 0.7560
H 0.0473 -1.1218 -1.9789
H 0.6360 -2.1698 -0.6787
H -0.9003 -2.5162 -1.4788
H -1.9838 0.3954 -1.5554
H -2.9046 -1.0178 -1.0613
H -2.7622 0.3673 0.0304
H -0.7384 1.7687 1.2910

Rotational constants (GHz): 1.168, 0.702, 0.560

C#CC[C@@H](NCCO)C(=O)O, C7H11NO3

22
C#CC[C@@H](NCCO)C(=O)O C7H11NO3
C -1.7835 -1.4756 2.9072
C -0.8044 -0.8514 2.5837
C 0.3537 -0.0873 2.1284
C 0.5122 -0.1682 0.6045
N -0.6585 0.3703 -0.0739
C -0.9897 -0.3123 -1.3284
C 0.0446 -0.1050 -2.4208
O 0.0965 1.2341 -2.8738
C 1.7484 0.6531 0.2317
O 2.8722 0.2798 0.4192
O 1.4452 1.8492 -0.2921
H -2.6333 -2.0331 3.2146
H 1.2649 -0.4632 2.5909
H 0.2413 0.9576 2.4259
H 0.7135 -1.2075 0.3280
H -1.4579 0.3221 0.5443
H -1.9405 0.0861 -1.6791
H -1.1051 -1.3923 -1.1691
H -0.2414 -0.7260 -3.2696
H 1.0310 -0.4478 -2.0952
H 0.8301 1.6747 -2.4402
H 0.4607 1.8427 -0.3362

Rotational constants (GHz): 1.497, 0.789, 0.578

C#CC[C@@H](NCF)C(=O)O, C6H8FNO2

18
C#CC[C@@H](NCF)C(=O)O C6H8FNO2
C -1.1007 -2.4257 -2.1360
C -0.2555 -1.8600 -1.4909
C 0.7651 -1.1502 -0.7277
C 0.2673 0.2181 -0.2382
N -0.8255 0.0551 0.6962
C -1.6268 1.1915 0.9009
F -0.9093 2.2816 1.4325
C 1.4621 0.9768 0.3171
O 2.1050 1.7892 -0.2891
O 1.7675 0.5730 1.5670
H -1.8448 -2.9291 -2.7010
H 1.6506 -1.0049 -1.3482
H 1.0674 -1.7456 0.1357
H -0.0916 0.7921 -1.0912
H -0.5147 -0.3537 1.5662
H -2.0345 1.5378 -0.0459
H -2.4181 0.9672 1.6102
H 2.5366 1.0870 1.8426

Rotational constants (GHz): 1.734, 0.956, 0.709

C#CC[C@@H](NCN)C(=O)O, C6H10N2O2

20
C#CC[C@@H](NCN)C(=O)O C6H10N2O2
C -1.7535 -2.4304 0.3159
C -1.4115 -1.5929 -0.4812
C -0.9417 -0.5471 -1.3856
C 0.4111 0.0138 -0.9236
N 0.4847 0.3994 0.4804
C -0.1708 1.6802 0.7821
N -0.0303 2.0885 2.1526
C 1.5396 -0.9730 -1.2494
O 1.5422 -1.6628 -2.2305
O 2.5407 -0.9551 -0.3671
H -2.0701 -3.1904 0.9865
H -1.6791 0.2547 -1.4275
H -0.8221 -0.9503 -2.3900
H 0.6305 0.9040 -1.5197
H 0.0386 -0.3297 1.0325
H 0.2901 2.4291 0.1379
H -1.2393 1.6529 0.5499
H 0.9406 2.0621 2.4330
H -0.5485 1.4828 2.7730
H 2.2487 -0.3359 0.3307

Rotational constants (GHz): 1.522, 1.002, 0.732

C#CC[C@@H](NCO)C(=O)O, C6H9NO3

19
C#CC[C@@H](NCO)C(=O)O C6H9NO3
C 1.5166 0.3593 2.6131
C 0.6782 -0.2491 1.9962
C -0.3138 -0.9355 1.1713
C -0.0344 -0.7050 -0.3187
N 0.0867 0.7009 -0.6962
C -1.1077 1.3001 -1.2012
O -2.1383 1.2381 -0.2191
C 1.2144 -1.4868 -0.7485
O 1.4125 -2.6206 -0.4097
O 2.0323 -0.8156 -1.5616
H 2.2560 0.8649 3.1830
H -1.3076 -0.5567 1.4025
H -0.2831 -2.0057 1.3683
H -0.8598 -1.1376 -0.8875
H 0.4492 1.2356 0.0864
H -0.8896 2.3369 -1.4596
H -1.4141 0.7613 -2.1006
H -2.9316 1.6436 -0.5763
H 1.6340 0.0720 -1.6417

Rotational constants (GHz): 1.531, 1.082, 0.800

C#CC[C@@H](NCl)C(=O)O, C5H6ClNO2

15
C#CC[C@@H](NCl)C(=O)O C5H6ClNO2
C 1.9695 -1.8622 -1.3074
C 1.6154 -0.8514 -0.7540
C 1.0978 0.3393 -0.0873
C -0.4280 0.3610 -0.1576
N -1.1216 -0.8184 0.3606
Cl -0.6237 -1.1738 1.9961
C -0.9991 1.6228 0.4865
O -0.3764 2.6420 0.5732
O -2.2701 1.5184 0.8883
H 2.3184 -2.7385 -1.7950
H 1.4180 0.3577 0.9535
H 1.4776 1.2442 -0.5570
H -0.7291 0.3962 -1.2098
H -0.8129 -1.6302 -0.1667
H -2.5359 0.5928 0.7766

Rotational constants (GHz): 1.806, 1.097, 0.789